Electron affinities of radicals (calculated, gas phase, 298.15 K, ±3 kJ/mol)

radical: anion, electron affinity (kJ/mol)
[CH2]S(=O)(=O)CC(=O)Cc1ccc(N)cc1: [CH2-]S(=O)(=O)CC(=O)Cc1ccc(N)cc1, 244.6
CS(=O)(=O)[CH]C(=O)Cc1ccc(N)cc1: CS(=O)(=O)[CH-]C(=O)Cc1ccc(N)cc1, 311.6
CS(=O)(=O)CC(=O)[CH]c1ccc(N)cc1: CS(=O)(=O)CC(=O)[CH-]c1ccc(N)cc1, 231.4
CS(=O)(=O)CC(=O)Cc1ccc([NH])cc1: CS(=O)(=O)CC(=O)Cc1ccc([NH-])cc1, 203.6